Distorted molecules: computed positions (Å), displacements from the relaxed shape (Å), forces (kJ/mol/Å, ±0.9) and work on the way back, half of force times distance (kJ/mol); atoms in the order of the SMILES, hydrogens last

COC(=O)/C=C\[C@@H]1C[C@H]1S

{"atoms": ["C", "O", "C", "O", "C", "C", "C", "C", "C", "S", "H", "H", "H", "H", "H", "H", "H", "H", "H", "H"],
 "positions": [[2.405, -3.103, -0.549], [1.783, -1.996, -1.38], [0.799, -1.346, -0.623], [0.728, -1.447, 0.711], [0.202, -0.224, -1.339], [-0.665, 0.577, -0.951], [-0.926, 0.843, 0.406], [-2.363, 1.475, 0.675], [-1.301, 2.291, 0.835], [-0.629, 2.918, 2.415], [2.983, -2.709, 0.157], [1.62, -3.763, -0.023], [2.942, -3.707, -1.305], [0.408, -0.4, -2.346], [-0.916, 1.362, -1.592], [-0.582, 0.156, 1.254], [-2.859, 1.254, 1.664], [-3.066, 1.678, -0.189], [-1.031, 3.103, 0.138], [0.406, 2.848, 2.382]],
 "displacements": [[0.034, 0.0, 0.048], [0.126, 0.104, -0.057], [-0.107, -0.059, -0.068], [-0.117, -0.051, 0.063], [-0.014, 0.069, 0.057], [-0.055, -0.08, -0.016], [0.076, -0.075, -0.046], [0.024, 0.007, -0.027], [-0.096, -0.078, -0.01], [0.158, 0.016, -0.073], [-0.078, -0.066, 0.051], [-0.06, -0.025, 0.026], [0.034, -0.03, 0.039], [-0.003, -0.035, 0.109], [0.133, 0.04, 0.082], [0.006, -0.117, 0.045], [0.021, 0.114, 0.059], [-0.036, 0.055, -0.037], [0.028, -0.002, 0.07], [-0.137, 0.024, 0.023]],
 "forces": [[-347.6, -204.7, -335.5], [-170.3, -87.6, 267.9], [225.6, 64.0, 598.9], [27.6, -61.6, -619.2], [380.6, -652.0, -256.8], [-210.1, 426.3, 254.3], [-255.7, 18.9, 371.3], [-448.0, -253.6, 58.4], [669.6, 371.9, -48.8], [-1903.5, 118.2, 162.1], [237.5, 167.3, 255.6], [93.9, 122.9, -104.7], [-20.2, 47.1, 58.8], [29.1, 53.2, -172.8], [-95.3, 86.1, -122.1], [-45.6, 117.4, -164.6], [29.1, -40.4, -138.5], [92.8, -47.3, 110.7], [-55.1, -79.5, -15.3], [1765.7, -166.8, -159.6]],
 "work": [[14.0], [22.9], [34.3], [19.5], [32.5], [13.3], [19.0], [7.1], [46.4], [155.3], [8.3], [5.7], [-0.1], [10.4], [9.6], [10.7], [6.1], [5.0], [1.2], [124.8]]}

Sum of the work: 546.0 kJ/mol. Energy above the relaxed shape: 483.6 kJ/mol

O=C(O)[C@@H](CCO)Oc1ccccc1

{"atoms": ["O", "C", "O", "C", "C", "C", "O", "O", "C", "C", "C", "C", "C", "C", "H", "H", "H", "H", "H", "H", "H", "H", "H", "H", "H", "H"],
 "positions": [[-1.855, -1.829, -0.303], [-0.949, -1.525, 0.238], [0.294, -2.214, 0.682], [-0.914, 0.101, 0.693], [-1.684, 0.297, 1.986], [-2.873, -0.48, 1.998], [-3.8, -0.102, 0.986], [0.494, 0.432, 0.731], [1.307, 0.673, -0.182], [2.513, 1.066, -0.13], [3.41, 1.219, -1.25], [3.081, 1.131, -2.546], [1.736, 0.413, -2.571], [0.881, 0.2, -1.588], [0.083, -3.07, 0.34], [-1.372, 0.39, -0.162], [-1.648, 1.325, 2.263], [-1.121, -0.062, 2.813], [-2.874, -1.456, 2.098], [-3.54, -0.024, 2.803], [-3.545, -0.711, 0.128], [2.817, 1.322, 0.917], [4.422, 1.617, -0.918], [3.624, 1.08, -3.204], [1.288, 0.214, -3.592], [-0.088, -0.123, -1.702]],
 "displacements": [[-0.067, 0.14, 0.038], [-0.079, -0.064, -0.019], [0.111, -0.072, -0.026], [-0.065, 0.088, 0.068], [-0.096, 0.056, 0.047], [0.092, -0.069, 0.015], [-0.04, -0.017, 0.129], [0.042, -0.089, -0.064], [0.063, 0.044, 0.133], [-0.016, -0.052, -0.047], [0.0, -0.05, -0.11], [0.057, 0.196, -0.109], [-0.009, -0.034, 0.087], [0.036, -0.089, 0.016], [0.028, -0.009, -0.098], [0.002, -0.147, 0.014], [0.032, 0.006, 0.199], [-0.148, 0.08, 0.058], [-0.004, 0.039, 0.018], [-0.042, 0.026, -0.057], [-0.059, -0.041, -0.015], [0.007, -0.05, -0.012], [0.019, -0.034, 0.033], [-0.088, 0.026, 0.056], [-0.143, 0.031, 0.066], [0.055, -0.029, 0.109]],
 "forces": [[-759.4, -501.1, -532.2], [985.0, 611.9, 722.8], [-328.5, 151.2, -121.1], [358.4, -422.1, 67.8], [397.1, 26.0, -57.5], [-562.5, 594.2, 123.5], [87.2, -263.7, -462.4], [-366.7, 44.1, 644.2], [-402.9, -332.4, -863.8], [540.2, 229.2, 239.7], [209.7, 207.6, 252.7], [-1274.1, -266.4, 1257.7], [106.8, 150.0, -480.9], [213.7, 211.4, 401.4], [39.2, -137.0, -20.4], [-137.1, 205.2, -220.4], [-118.2, 102.0, -36.1], [112.1, -83.5, 53.4], [79.5, -457.2, 50.4], [131.4, -111.9, 21.8], [-107.2, 233.5, 291.0], [45.0, -9.0, -107.9], [-114.7, -61.7, -63.2], [953.9, -29.5, -1190.3], [85.1, -2.4, 95.1], [-173.1, -88.6, -65.4]],
 "work": [[19.7], [65.4], [22.1], [27.9], [19.7], [45.4], [29.3], [30.3], [77.4], [15.9], [19.1], [131.0], [23.9], [2.3], [-2.2], [16.8], [5.2], [10.1], [8.6], [4.8], [3.8], [-1.0], [1.1], [75.7], [3.0], [7.0]]}

Sum of the work: 662.5 kJ/mol. Energy above the relaxed shape: 655.6 kJ/mol

C#CC/C=C\OCC(=C)OC(F)(F)F

{"atoms": ["C", "C", "C", "C", "C", "O", "C", "C", "C", "O", "C", "F", "F", "F", "H", "H", "H", "H", "H", "H", "H", "H", "H"],
 "positions": [[1.116, -3.445, 2.293], [1.163, -2.32, 2.462], [1.098, -0.812, 2.857], [1.901, -0.037, 1.614], [1.173, 0.901, 1.055], [-0.136, 1.245, 0.913], [-0.404, 1.814, -0.295], [-0.906, 0.677, -1.193], [-0.618, -0.474, -1.02], [-1.305, 1.388, -2.32], [-1.75, 0.744, -3.54], [-2.923, 0.083, -2.885], [-2.141, 1.555, -4.309], [-0.842, 0.109, -3.956], [1.114, -4.469, 2.039], [1.414, -0.562, 3.875], [0.052, -0.436, 2.824], [3.173, 0.003, 1.806], [1.984, 1.378, 0.243], [-1.52, 2.279, 0.002], [0.072, 2.599, -0.526], [-0.916, -1.158, -1.88], [-0.229, -0.913, -0.078]],
 "displacements": [[-0.036, -0.059, 0.065], [0.049, -0.108, -0.034], [0.016, -0.035, 0.069], [0.047, -0.049, -0.155], [-0.126, -0.002, 0.103], [-0.106, 0.027, -0.114], [0.16, 0.03, -0.151], [-0.022, -0.075, -0.006], [0.143, 0.087, 0.029], [0.031, -0.051, -0.011], [0.044, -0.017, -0.159], [-0.093, 0.104, 0.202], [0.045, -0.099, -0.038], [0.017, 0.113, -0.015], [-0.067, -0.047, 0.039], [-0.082, 0.049, 0.09], [0.004, -0.001, 0.015], [0.258, 0.167, 0.13], [0.118, -0.067, 0.038], [-0.042, -0.023, -0.14], [-0.049, 0.077, 0.046], [0.093, 0.103, -0.051], [0.166, 0.028, 0.031]],
 "forces": [[-12.0, -773.0, -158.0], [-28.3, 1020.0, 300.3], [49.9, -115.7, -297.2], [120.5, -165.5, 607.4], [368.1, 243.1, -478.9], [250.2, -118.5, 291.5], [-1021.7, -482.0, 265.5], [81.3, 1203.5, -221.7], [90.8, -1152.8, 7.9], [-34.6, 27.0, -145.9], [-378.4, 61.9, 1245.2], [175.2, -37.8, -288.0], [-305.6, 491.6, -481.9], [494.7, -599.6, -331.0], [-1.6, -23.7, 1.8], [59.9, -41.3, -42.0], [51.0, -54.8, -26.7], [-398.2, -2.5, -123.2], [-259.0, -16.6, 154.8], [240.6, -47.0, -92.6], [430.5, 496.9, -243.5], [51.4, 37.4, 157.8], [-24.8, 49.5, -101.7]],
 "work": [[-17.9], [60.9], [7.8], [40.2], [48.1], [31.5], [109.0], [45.4], [43.5], [0.4], [107.8], [39.2], [22.1], [27.2], [-0.6], [5.4], [0.1], [59.6], [11.8], [-2.0], [-3.0], [-0.3], [2.9]]}

Sum of the work: 639.1 kJ/mol. Energy above the relaxed shape: 657.9 kJ/mol

CS(=O)(=O)/N=C\C=C\c1cccs1

{"atoms": ["C", "S", "O", "O", "N", "C", "C", "C", "C", "C", "C", "C", "S", "H", "H", "H", "H", "H", "H", "H", "H", "H"],
 "positions": [[3.713, 0.156, 2.919], [2.275, -0.257, 1.727], [2.935, -1.126, 0.821], [1.417, -0.881, 2.749], [1.963, 1.369, 1.403], [1.002, 1.474, 0.569], [0.128, 0.529, -0.053], [-1.0, 0.678, -0.81], [-1.737, -0.145, -1.463], [-2.719, 0.307, -2.352], [-3.534, -0.768, -2.893], [-3.111, -1.967, -2.407], [-1.872, -1.663, -1.315], [4.004, -0.816, 3.329], [4.476, 0.531, 2.445], [3.354, 0.7, 3.766], [0.819, 2.495, 0.34], [0.333, -0.617, 0.153], [-1.098, 1.931, -0.856], [-2.98, 1.356, -2.625], [-4.317, -0.5, -3.482], [-3.483, -2.856, -2.714]],
 "displacements": [[0.037, 0.05, -0.092], [-0.063, 0.017, -0.211], [0.089, -0.128, 0.008], [0.142, -0.044, 0.033], [0.034, 0.096, -0.066], [0.054, 0.05, -0.081], [0.028, 0.105, -0.094], [-0.119, -0.141, -0.013], [0.073, -0.105, 0.022], [0.095, -0.061, -0.017], [0.033, -0.059, -0.035], [0.012, -0.048, -0.009], [-0.076, 0.094, 0.018], [-0.032, 0.031, -0.062], [0.028, -0.08, 0.006], [0.046, -0.031, -0.052], [0.091, 0.04, -0.04], [0.069, 0.003, -0.113], [-0.093, 0.051, 0.134], [0.013, -0.051, -0.06], [0.079, 0.1, 0.058], [0.025, 0.041, -0.084]],
 "forces": [[-455.9, -312.3, 122.9], [438.2, -84.2, 814.6], [-74.3, 0.0, -250.0], [-91.2, 106.3, -233.7], [-37.1, -192.7, -88.7], [-148.9, 138.5, -81.5], [-8.0, -497.0, 45.1], [642.5, 998.9, 451.0], [-531.9, 265.5, -482.9], [-211.1, 14.5, -144.7], [296.1, 213.0, 201.6], [39.8, 277.6, 22.4], [101.8, -870.8, 171.1], [-19.1, -6.7, -36.3], [388.4, 237.0, -247.2], [-28.3, 74.0, 9.6], [-51.0, 101.4, -43.6], [12.3, 215.6, -22.2], [-68.8, -322.6, -62.7], [70.3, -82.7, 51.7], [-196.5, -0.2, -173.2], [-67.6, -273.1, -22.9]],
 "work": [[21.9], [100.5], [4.3], [12.7], [7.0], [-2.7], [28.3], [111.6], [38.7], [9.2], [4.9], [6.5], [43.3], [-1.3], [4.8], [2.0], [-0.6], [-2.0], [9.2], [-1.0], [12.8], [5.5]]}

Sum of the work: 415.5 kJ/mol. Energy above the relaxed shape: 413.2 kJ/mol

CC(C)(C)NC(=O)NCl

{"atoms": ["C", "C", "C", "C", "N", "C", "O", "N", "Cl", "H", "H", "H", "H", "H", "H", "H", "H", "H", "H", "H"],
 "positions": [[-0.004, -1.784, -0.059], [-0.557, -0.371, -0.047], [-0.996, 0.084, -1.452], [-1.728, -0.248, 0.91], [0.492, 0.531, 0.435], [1.699, 0.784, -0.113], [2.043, 0.247, -1.192], [2.578, 1.555, 0.583], [1.969, 2.812, 1.622], [0.844, -1.865, -0.741], [0.327, -2.117, 0.936], [-0.807, -2.504, -0.412], [-0.179, 0.033, -2.137], [-1.806, -0.609, -1.791], [-1.423, 1.081, -1.413], [-2.091, 0.763, 0.974], [-1.376, -0.546, 1.951], [-2.528, -0.915, 0.638], [0.31, 1.031, 1.292], [3.27, 1.992, -0.113]],
 "displacements": [[0.008, 0.001, 0.007], [-0.006, -0.013, -0.007], [0.017, 0.016, -0.022], [-0.019, 0.009, -0.034], [0.01, -0.032, -0.021], [0.027, 0.03, 0.025], [-0.009, 0.0, -0.016], [-0.02, -0.009, 0.015], [-0.022, 0.03, 0.001], [0.006, -0.005, -0.001], [0.024, -0.027, 0.004], [-0.015, -0.037, -0.007], [0.007, 0.001, -0.002], [-0.007, -0.007, -0.016], [-0.014, -0.003, -0.01], [0.008, 0.002, -0.006], [0.018, 0.005, 0.005], [-0.013, 0.004, 0.005], [0.001, -0.012, -0.03], [0.037, 0.002, -0.021]],
 "forces": [[-77.4, -124.2, -45.1], [25.3, 32.0, -67.0], [-112.0, -109.5, 48.1], [107.6, -51.7, 164.9], [22.0, 99.8, 113.4], [-157.1, -256.7, -280.9], [15.0, 111.4, 160.8], [241.5, 201.9, -70.0], [7.1, -31.8, -23.1], [-11.9, 6.8, 6.0], [-17.3, 24.4, -20.4], [86.0, 75.6, 37.8], [44.3, 7.4, -41.6], [59.2, 49.2, 12.0], [9.7, 16.1, 0.2], [-19.2, 37.9, -11.0], [-47.6, 29.5, -109.8], [-23.5, -16.4, -18.7], [-15.3, -12.3, -1.1], [-136.3, -89.4, 146.0]],
 "work": [[0.5], [0.0], [2.4], [4.1], [2.7], [9.5], [1.4], [3.8], [0.6], [0.1], [0.6], [2.2], [-0.2], [0.5], [0.1], [0.0], [0.6], [-0.1], [-0.1], [4.1]]}

Sum of the work: 32.7 kJ/mol. Energy above the relaxed shape: 33.0 kJ/mol